A distorted molecule: computed positions (Å) and forces (eV/Å, ±0.009); atoms in the order of the SMILES, hydrogens last

N#CCCCS

Energy above the relaxed shape: 0.909 eV

13
positions, forces
N -2.060 -0.771 1.744 1.657 0.675 -0.474
C -1.023 -0.285 1.488 -0.592 0.104 0.222
C 0.298 0.398 1.185 -1.945 -1.626 -2.228
C 0.312 0.958 -0.267 -5.156 -1.995 -0.245
C -0.026 -0.107 -1.399 -2.756 -2.231 5.719
S 1.035 -1.556 -1.346 0.872 -0.295 -0.568
H 0.373 1.239 1.807 0.653 0.630 1.304
H 1.036 -0.398 1.219 0.449 0.397 0.632
H -0.527 1.716 -0.360 1.247 -0.482 0.157
H 1.219 1.338 -0.457 3.231 1.675 -0.638
H -1.122 -0.572 -1.207 2.277 1.391 -0.341
H -0.079 0.335 -2.297 0.340 1.316 -3.394
H 0.503 -2.275 -0.340 -0.276 0.440 -0.150